## Calculated vibrations of C/N=C(/CCC(=O)O)[Si](C)(C)C, C8H17NO2Si (gas phase, harmonic)

Harmonic vibrations (cm^-1): 28, 40, 71, 101, 114, 126, 138, 162, 173, 188, 198, 206, 216, 227, 256, 262, 283, 340, 454, 475, 511, 595, 623, 666, 686, 701, 705, 737, 771, 778, 829, 866, 868, 871, 916, 932, 973, 1013, 1072, 1096, 1127, 1173, 1196, 1239, 1294, 1295, 1303, 1315, 1366, 1385, 1442, 1454, 1456, 1461, 1465, 1469, 1472, 1478, 1479, 1493, 1501, 1512, 1670, 1826, 3023, 3030, 3030, 3031, 3037, 3054, 3066, 3108, 3108, 3110, 3113, 3117, 3121, 3126, 3131, 3134, 3288
Zero-point energy: 639 kJ/mol
Entropy at 298.15 K (vibrations below 60 cm^-1 counted as 60): 530.8 J/(mol K)
Rotational constants (GHz): 1.320, 0.440, 0.388